A molecule relaxed and distorted: calculated positions (Å); atoms in the order of the SMILES, hydrogens last

O=C(O)C[C@H]1CCC=C[C@H]1O

Relaxed:
atom x y z
O1 2.755 1.042 -1.153
C2 2.294 -0.065 -1.310
O3 2.385 -0.714 -2.483
C4 1.533 -0.833 -0.271
C5 0.062 -0.400 -0.201
C6 -0.633 -1.119 0.948
C7 -2.128 -0.835 0.926
C8 -2.395 0.633 0.775
C9 -1.474 1.505 0.363
C10 -0.083 1.120 -0.043
O11 0.815 1.647 0.929
H12 2.853 -0.122 -3.087
H13 1.589 -1.897 -0.491
H14 2.001 -0.638 0.692
H15 -0.432 -0.678 -1.139
H16 -0.446 -2.192 0.893
H17 -0.205 -0.756 1.885
H18 -2.601 -1.381 0.103
H19 -2.597 -1.198 1.841
H20 -3.387 0.991 1.026
H21 -1.708 2.561 0.314
H22 0.130 1.593 -1.008
H23 1.670 1.734 0.492

1.757 eV higher:
atom x y z
O1 2.797 1.057 -1.114
C2 2.326 -0.135 -1.335
O3 2.378 -0.694 -2.549
C4 1.506 -0.845 -0.277
C5 0.050 -0.337 -0.237
C6 -0.551 -1.129 0.964
C7 -2.166 -0.882 0.887
C8 -2.403 0.562 0.816
C9 -1.453 1.496 0.372
C10 -0.061 1.113 -0.067
O11 0.871 1.611 0.923
H12 2.831 -0.166 -3.030
H13 1.507 -1.844 -0.488
H14 2.008 -0.608 0.628
H15 -0.409 -0.688 -1.194
H16 -0.406 -2.221 0.837
H17 -0.188 -0.811 1.887
H18 -2.621 -1.459 0.139
H19 -2.628 -1.251 1.863
H20 -3.350 1.061 1.057
H21 -1.750 2.591 0.318
H22 0.121 1.530 -1.033
H23 1.624 1.801 0.437